Calculated positions (Å) and forces (eV/Å, ±0.009), distorted molecules. Atoms in the order of the SMILES, hydrogens last

**FC(F)(F)OC1=C[C@@H]1S**

Energy above the relaxed shape: 0.518 eV

atom x y z Fx Fy Fz
F1 -2.579 1.810 0.759 -2.442 -0.044 0.871
C2 -1.479 1.543 0.221 3.967 0.419 -1.202
F3 -1.495 1.618 -1.094 -1.272 -0.918 -1.054
F4 -0.611 2.524 0.493 0.460 0.357 1.295
O5 -0.998 0.332 0.662 -0.923 0.228 0.168
C6 0.202 -0.038 0.193 -0.208 -1.633 0.573
C7 1.277 0.191 -0.447 0.709 -0.864 -0.592
C8 1.079 -1.286 0.181 -0.425 3.099 -0.181
S9 0.803 -2.697 -0.842 1.327 1.156 -2.079
H10 1.855 0.807 -1.112 0.074 -0.144 0.134
H11 1.678 -1.437 1.054 0.208 -0.329 0.333
H12 0.107 -3.342 -0.017 -1.474 -1.328 1.733

**N#C/C=C/C=C\C=C\C#N**

Energy above the relaxed shape: 0.216 eV

atom x y z Fx Fy Fz
N1 1.400 2.991 -3.556 -0.255 -0.152 0.274
C2 0.775 2.754 -2.605 -0.060 0.235 0.301
C3 0.030 2.522 -1.390 1.429 -2.330 -0.999
C4 0.058 1.293 -0.796 0.579 0.409 -1.098
C5 -0.674 1.024 0.388 -1.224 1.216 1.066
C6 -0.721 -0.133 1.079 0.235 0.388 -0.170
C7 -0.007 -1.326 0.751 0.890 0.129 -1.974
C8 -0.127 -2.448 1.454 0.610 -1.800 0.433
C9 0.588 -3.677 1.096 -1.440 2.638 0.671
N10 1.160 -4.630 0.831 0.893 -1.578 -0.435
H11 -0.514 3.306 -0.991 -0.972 1.413 0.658
H12 0.653 0.489 -1.246 -0.247 0.481 0.107
H13 -1.287 1.883 0.783 0.705 -1.008 -0.438
H14 -1.323 -0.147 1.960 -0.328 -0.128 0.463
H15 0.631 -1.343 -0.183 -0.781 0.025 1.274
H16 -0.716 -2.508 2.362 -0.032 0.061 -0.134

**S/N=C\C=C\C1CC1**

Energy above the relaxed shape: 1.198 eV

atom x y z Fx Fy Fz
S1 -2.446 -1.771 -1.909 0.593 -0.534 0.465
N2 -2.710 -0.126 -1.851 1.653 1.760 0.477
C3 -1.780 0.623 -1.249 -3.026 -0.841 -0.501
C4 -0.693 0.127 -0.431 0.244 7.377 -0.075
C5 0.108 1.105 0.167 -1.400 -3.300 -0.743
C6 1.259 0.749 0.980 0.025 4.672 -0.423
C7 1.284 -0.491 1.679 0.577 -1.918 7.013
C8 2.135 -0.347 0.588 0.640 -1.847 -5.069
H9 -3.494 -2.027 -2.652 -0.568 -0.157 -0.374
H10 -2.109 1.704 -1.279 1.005 -1.160 0.252
H11 -0.459 -0.828 -0.395 0.912 -4.434 0.152
H12 -0.198 2.112 0.119 -0.204 1.053 -0.230
H13 1.783 1.652 1.371 -0.508 -1.010 0.058
H14 1.873 -0.475 2.712 -1.632 -0.085 -2.047
H15 0.413 -1.115 1.713 -0.168 -0.179 -0.252
H16 1.834 -0.862 -0.366 0.502 0.592 0.981
H17 3.164 -0.210 0.688 1.357 0.010 0.313

**C[S@@](=O)CC=C=O**

Energy above the relaxed shape: 0.172 eV

atom x y z Fx Fy Fz
C1 1.537 0.586 0.641 -0.260 -0.943 1.999
S2 -0.053 1.357 0.900 -0.476 0.033 -1.297
O3 -0.264 2.260 -0.274 0.184 0.111 0.564
C4 -1.105 -0.087 0.447 -0.169 -0.892 1.246
C5 -0.932 -0.553 -0.957 0.034 1.063 -0.889
C6 -0.490 -1.748 -1.288 -0.837 2.262 0.782
O7 -0.148 -2.799 -1.565 0.760 -2.209 -0.629
H8 1.654 -0.208 1.424 -0.104 0.593 -0.573
H9 1.557 0.129 -0.315 0.180 -0.125 -0.995
H10 2.294 1.326 0.827 0.253 0.315 -0.275
H11 -2.138 0.279 0.635 0.661 -0.219 -0.104
H12 -0.873 -0.909 1.180 -0.342 0.744 -0.575
H13 -1.075 0.179 -1.785 0.115 -0.733 0.747

**CO[C@@](O)(Cc1ccc(N)cc1)[C@H]1CO1**

Energy above the relaxed shape: 0.487 eV

atom x y z Fx Fy Fz
C1 0.619 2.508 -1.765 0.221 2.182 1.457
O2 0.780 1.773 -0.547 -0.321 0.158 -1.101
C3 -0.442 1.477 0.071 0.067 -1.135 0.475
O4 -1.382 0.832 -0.807 1.080 0.617 0.870
C5 -0.018 0.542 1.259 -2.148 1.793 0.881
C6 0.336 -0.808 0.866 2.300 -1.200 -1.491
C7 1.617 -1.075 0.314 -0.665 -0.400 0.419
C8 1.950 -2.366 -0.108 1.448 1.178 -0.423
C9 1.051 -3.406 -0.046 -0.297 -0.605 -0.140
N10 1.357 -4.663 -0.544 1.391 0.444 -0.521
C11 -0.213 -3.143 0.458 -0.430 -1.020 -0.173
C12 -0.528 -1.888 0.866 -1.789 1.556 1.411
C13 -1.065 2.739 0.618 -0.780 0.036 -0.473
C14 -2.294 3.287 0.000 0.997 -0.480 2.454
O15 -2.281 2.546 1.318 -0.041 0.887 -1.163
H16 1.614 2.636 -2.171 0.046 0.005 -0.081
H17 0.177 3.546 -1.537 0.689 -1.315 -0.346
H18 -0.026 2.048 -2.461 -0.637 -0.808 -0.654
H19 -1.092 -0.086 -0.815 -0.123 -0.149 -0.152
H20 -0.914 0.495 1.928 0.644 0.129 -0.397
H21 0.760 1.094 1.802 -0.021 -0.361 -0.186
H22 2.336 -0.272 0.251 0.074 -0.043 -0.063
H23 2.958 -2.520 -0.542 -0.730 -0.046 0.342
H24 0.806 -5.390 -0.169 -0.331 -0.802 0.324
H25 2.359 -4.873 -0.600 -0.914 0.044 0.125
H26 -0.996 -3.901 0.540 0.468 0.010 -0.162
H27 -1.525 -1.704 1.299 0.394 -0.210 -0.301
H28 -0.361 3.425 1.089 -0.037 -0.151 -0.082
H29 -2.781 2.744 -0.751 -0.453 -0.628 -0.915
H30 -2.496 4.333 0.103 -0.103 0.315 0.065

**C=C(O)CO/C=C\Cc1ccccc1**

Energy above the relaxed shape: 2.258 eV

atom x y z Fx Fy Fz
C1 1.005 -1.558 3.593 0.224 -1.750 -8.060
C2 0.727 -0.928 2.409 0.397 -1.284 0.240
O3 0.920 -1.513 1.182 2.963 -3.233 4.599
C4 0.329 0.473 2.256 -0.246 1.710 2.797
O5 -0.672 0.645 1.305 -0.532 -2.910 0.405
C6 -1.049 1.864 1.008 -0.729 -0.830 -3.404
C7 -1.577 2.124 -0.194 -1.145 0.134 -0.289
C8 -1.935 1.091 -1.286 0.501 -0.383 4.349
C9 -0.715 0.297 -1.531 -1.746 -4.247 -2.170
C10 -0.902 -1.195 -1.668 0.788 4.625 0.421
C11 0.194 -1.837 -2.101 0.539 -5.579 0.365
C12 1.457 -1.328 -2.342 -2.838 2.939 0.822
C13 1.556 0.045 -2.233 2.801 -0.163 -1.702
C14 0.468 0.830 -1.978 -0.579 0.555 1.860
H15 1.366 -2.551 3.540 0.280 -0.709 0.112
H16 0.883 -1.109 4.417 -0.912 3.272 6.010
H17 0.471 -1.091 0.550 -2.805 2.730 -3.785
H18 0.100 0.895 3.297 -0.347 -0.490 -1.260
H19 1.132 1.086 1.935 1.356 0.328 -0.410
H20 -0.838 2.569 1.687 0.584 2.681 2.375
H21 -1.910 3.129 -0.351 -0.042 0.447 -0.017
H22 -2.738 0.425 -0.868 0.657 0.496 -0.430
H23 -2.331 1.568 -2.109 -0.574 1.016 -1.917
H24 -1.801 -1.721 -1.424 -0.383 0.114 0.134
H25 0.096 -3.003 -2.078 0.266 2.089 -0.423
H26 2.239 -1.892 -2.620 2.514 -2.007 -0.798
H27 2.538 0.510 -2.533 -1.144 -0.339 0.600
H28 0.593 1.871 -1.788 0.153 0.789 -0.423

**C=C(C)c1ccc(C(=C)C)cc1**

Energy above the relaxed shape: 9.739 eV

atom x y z Fx Fy Fz
C1 1.660 -3.077 1.809 -1.511 1.767 -2.235
C2 0.741 -2.669 0.677 1.551 -7.571 6.035
C3 -0.181 -3.723 0.125 25.923 -2.470 -5.912
C4 0.322 -1.426 0.467 -0.127 7.074 -2.661
C5 -0.842 -0.898 -0.281 2.448 -15.236 4.044
C6 -0.935 0.292 -0.503 -8.289 5.660 -4.331
C7 -0.241 1.369 -0.244 5.033 1.854 2.082
C8 -0.499 2.635 -0.695 1.525 9.346 -3.442
C9 0.543 3.644 -0.975 -5.042 -3.858 1.151
C10 -1.918 3.214 -0.876 0.304 -1.749 3.867
C11 0.967 1.135 0.383 0.346 -5.132 -0.233
C12 1.213 -0.394 0.548 4.669 6.106 3.474
H13 2.173 -2.177 2.371 -0.916 -2.255 -1.107
H14 1.857 -4.188 2.114 -0.438 2.413 -0.850
H15 0.093 -3.590 -1.192 -1.099 -0.322 3.291
H16 0.318 -4.773 0.187 -1.270 1.724 0.510
H17 -0.990 -3.722 0.143 -22.277 0.408 1.322
H18 -1.500 -1.859 -0.480 0.363 2.992 -0.275
H19 -1.938 0.379 -0.958 0.395 1.206 -0.326
H20 1.506 3.419 -0.754 2.851 -0.559 0.297
H21 0.293 4.628 -1.259 -0.432 0.732 -0.301
H22 -2.487 2.807 -1.641 -1.026 -1.450 -1.287
H23 -2.252 2.838 0.155 -0.912 0.353 -1.443
H24 -2.248 4.242 -0.857 1.430 0.730 -0.072
H25 1.811 1.805 0.593 -0.811 -0.258 -0.051
H26 2.316 -0.333 1.101 -2.687 -1.503 -1.546

**O=[N+]([O-])NC/C=C\CF**

Energy above the relaxed shape: 1.382 eV

atom x y z Fx Fy Fz
O1 -2.097 1.557 1.880 2.240 -2.831 -0.085
N2 -1.435 0.428 1.831 -5.412 2.430 0.542
O3 -1.990 -0.659 2.015 1.229 0.745 -0.129
N4 -0.156 0.506 1.551 0.955 2.304 -0.491
C5 0.417 -0.606 0.965 3.621 -4.238 1.800
C6 -0.115 -1.109 -0.331 0.299 0.480 1.574
C7 0.172 -0.503 -1.445 -4.133 -4.127 -3.315
C8 0.885 0.613 -1.776 3.826 4.011 -4.235
F9 1.418 1.303 -0.732 0.469 0.510 1.163
H10 0.052 1.353 1.019 -0.406 0.034 0.652
H11 1.545 -0.399 0.910 -1.736 -0.097 -0.120
H12 0.391 -1.454 1.747 -0.156 1.144 -1.223
H13 -0.764 -1.943 -0.330 -0.509 -0.607 0.058
H14 -0.426 -0.944 -2.373 1.559 0.961 1.693
H15 1.810 0.400 -2.530 -1.989 0.103 1.665
H16 0.296 1.372 -2.358 0.145 -0.824 0.449